Bond strengths of CC(=O)OCC(=O)C=CCCc1ccccc1, computed (gas phase, 298.15 K, ±0.03 eV)

bond	radicals formed	bond dissociation enthalpy (eV)
C-H	CC(=O)OCC(=O)C=CCCc1cc[c]cc1 + [H] (hydrogen atom)	4.897
C-H	CC(=O)OCC(=O)C=CCCc1[c]cccc1 + [H] (hydrogen atom)	4.892
C-H	CC(=O)OCC(=O)C=CCCc1c[c]ccc1 + [H] (hydrogen atom)	4.885
C-H	CC(=O)OCC(=O)[C]=CCCc1ccccc1 + [H] (hydrogen atom)	4.691
C-H	CC(=O)OCC(=O)C=[C]CCc1ccccc1 + [H] (hydrogen atom)	4.669
C-C	[CH2]CC=CC(=O)COC(C)=O + [c]1ccccc1 (phenyl radical)	4.510
C-C	[CH]=CC(=O)COC(C)=O + [CH2]Cc1ccccc1	4.439
C-O	C[C]=O (acetyl radical) + [O]CC(=O)C=CCCc1ccccc1	4.316
C-H	[CH2]C(=O)OCC(=O)C=CCCc1ccccc1 + [H] (hydrogen atom)	4.283
C-C	CC(=O)OC[C]=O + [CH]=CCCc1ccccc1	4.251
C-C	[CH3] (methyl radical) + O=[C]OCC(=O)C=CCCc1ccccc1	4.157
C-H	CC(=O)O[CH]C(=O)C=CCCc1ccccc1 + [H] (hydrogen atom)	3.965
C-H	CC(=O)OCC(=O)C=CC[CH]c1ccccc1 + [H] (hydrogen atom)	3.870
C-H	CC(=O)OCC(=O)C=C[CH]Cc1ccccc1 + [H] (hydrogen atom)	3.622
C-O	CC([O])=O + [CH2]C(=O)C=CCCc1ccccc1	3.573
C-C	[CH2]OC(C)=O + O=[C]C=CCCc1ccccc1	3.535
C-C	[CH2]C=CC(=O)COC(C)=O + [CH2]c1ccccc1 (benzyl radical)	2.662